## Calculated bond lengths and angles of NS(=O)(=O)c1ncc(C=O)cc1C(=O)O (isolated molecules, atoms numbered as in the SMILES, hydrogens last)

bond	length (Å)
N1-S2	1.619
S2=O3	1.417
S2=O4	1.424
S2-C5	1.804
C5:N6	1.322
N6:C7	1.336
C7:C8	1.387
C8-C9	1.481
C9=O10	1.208
C8:C11	1.393
C11:C12	1.385
C12-C13	1.491
C13=O14	1.206
C13-O15	1.335
C12:C5	1.407

angle	value (degrees)
N1-S2-O3	107.3
N1-S2-O4	107.6
N1-S2-C5	106.3
O3-S2-O4	122.7
O3-S2-C5	107.7
O4-S2-C5	104.3
S2-C5-N6	115.1
S2-C5-C12	120.9
N6-C5-C12	123.8
C5-N6-C7	117.7
N6-C7-C8	123.3
C7-C8-C9	120.5
C7-C8-C11	118.6
C9-C8-C11	121.0